Computed geometry (gas phase, Å, at the energy minimum)

**FCC[C@H](Cl)c1ccncc1, C8H9ClFN**

20
C8H9ClFN
F -2.834 0.502 -2.141
C -3.000 0.083 -0.826
C -1.702 0.264 -0.080
C -0.547 -0.523 -0.682
Cl -0.894 -2.286 -0.582
C 0.757 -0.216 -0.003
C 1.740 0.507 -0.665
C 2.917 0.819 0.009
N 3.165 0.465 1.269
C 2.212 -0.232 1.897
C 1.007 -0.594 1.313
H -3.790 0.689 -0.385
H -3.306 -0.961 -0.850
H -1.427 1.321 -0.094
H -1.841 -0.029 0.962
H -0.471 -0.307 -1.745
H 1.602 0.819 -1.691
H 3.699 1.375 -0.493
H 2.429 -0.518 2.918
H 0.287 -1.178 1.869

Rotational constants (GHz): 1.799, 0.529, 0.473

**C=CCC#CCCC#N, C8H9N**

18
C8H9N
C -0.804 0.571 -2.308
C -0.030 -0.442 -2.688
C 0.911 -1.209 -1.797
C 0.900 -0.779 -0.401
C 0.886 -0.409 0.747
C 0.798 0.057 2.128
C -0.652 0.353 2.538
C -1.243 1.407 1.715
N -1.691 2.244 1.056
H -1.450 1.065 -3.019
H -0.814 0.932 -1.289
H -0.047 -0.774 -3.719
H 1.927 -1.122 -2.189
H 0.662 -2.272 -1.845
H 1.402 0.956 2.255
H 1.196 -0.699 2.804
H -0.691 0.666 3.581
H -1.259 -0.545 2.432

Rotational constants (GHz): 2.417, 1.007, 0.737

**COC(=O)c1c(S(N)(=O)=O)cc2ccccc2c1C#N, C13H10N2O4S**

30
C13H10N2O4S
C -1.043 2.244 3.551
O -0.377 1.469 2.539
C -1.153 1.072 1.548
O -2.332 1.321 1.446
C -0.385 0.299 0.518
C -0.753 -1.028 0.178
S -2.038 -1.872 1.071
N -3.451 -1.223 0.611
O -2.039 -3.220 0.613
O -1.844 -1.532 2.441
C -0.077 -1.715 -0.795
C 0.992 -1.113 -1.501
C 1.697 -1.814 -2.507
C 2.729 -1.211 -3.177
C 3.098 0.116 -2.870
C 2.433 0.820 -1.897
C 1.368 0.216 -1.190
C 0.655 0.901 -0.159
C 1.025 2.255 0.138
N 1.337 3.353 0.333
H -0.273 2.493 4.270
H -1.466 3.141 3.109
H -1.828 1.648 4.007
H -3.496 -0.225 0.796
H -3.723 -1.492 -0.322
H -0.358 -2.738 -1.007
H 1.407 -2.831 -2.734
H 3.266 -1.751 -3.944
H 3.913 0.581 -3.405
H 2.717 1.836 -1.662

Rotational constants (GHz): 0.456, 0.287, 0.188

**CC(=O)O[C@H]1CCN(C)C(=O)C1, C8H13NO3**

25
C8H13NO3
C 2.892 -0.858 1.822
C 2.354 0.263 0.986
O 3.017 1.059 0.373
O 1.006 0.270 1.001
C 0.373 1.310 0.222
C 0.360 0.930 -1.244
C -0.342 -0.399 -1.432
N -1.638 -0.448 -0.772
C -2.457 -1.597 -1.104
C -1.951 0.258 0.353
O -2.953 0.030 1.011
C -1.045 1.414 0.731
H 2.565 -1.810 1.408
H 3.974 -0.810 1.834
H 2.497 -0.787 2.833
H 0.924 2.234 0.382
H 1.375 0.871 -1.633
H -0.167 1.713 -1.792
H 0.288 -1.211 -1.056
H -0.504 -0.584 -2.494
H -2.016 -2.519 -0.716
H -2.540 -1.677 -2.187
H -3.439 -1.467 -0.664
H -1.071 1.496 1.815
H -1.500 2.318 0.323

Rotational constants (GHz): 1.716, 0.574, 0.558

**NC(=O)[C@H](O)/C=C/[C@H]1CO1, C6H9NO3**

19
C6H9NO3
N -1.841 -1.869 -0.366
C -1.798 -1.079 -1.457
O -2.314 -1.361 -2.524
C -1.095 0.275 -1.285
O -0.969 0.870 -2.546
C 0.244 0.129 -0.633
C 0.511 0.556 0.602
C 1.817 0.381 1.255
C 2.247 1.274 2.333
O 1.766 -0.036 2.630
H -1.274 -1.662 0.435
H -2.274 -2.771 -0.446
H -1.742 0.879 -0.636
H -1.514 0.328 -3.136
H 1.009 -0.361 -1.226
H -0.253 1.059 1.186
H 2.582 -0.119 0.671
H 1.593 2.081 2.637
H 3.305 1.424 2.505

Rotational constants (GHz): 3.142, 0.583, 0.510

**NC(=O)[C@H](O)/C=C/[C@@H]1CO1, C6H9NO3**

19
C6H9NO3
N -0.020 -1.563 -2.262
C -0.754 -2.044 -1.237
O -1.642 -2.867 -1.366
C -0.375 -1.538 0.159
O -1.366 -1.952 1.061
C -0.222 -0.050 0.198
C 0.927 0.556 0.499
C 1.081 2.025 0.563
C 0.325 2.823 1.538
O -0.043 2.802 0.158
H 0.572 -0.765 -2.123
H -0.272 -1.831 -3.196
H 0.588 -2.003 0.408
H -1.904 -2.590 0.569
H -1.103 0.540 -0.026
H 1.807 -0.032 0.740
H 2.034 2.421 0.230
H -0.360 2.305 2.197
H 0.726 3.764 1.890

Rotational constants (GHz): 2.893, 0.638, 0.574